**Isomers (computed, isolated molecules, 298.15 K)**

C9H20NOPS2 (±0.2 kcal/mol)

| isomer | relative enthalpy (kcal/mol) |
| --- | --- |
| CS[C@H]1C[C@H](N)[C@H](O[C@@H](C)P(C)C)S1 | 1.2 |
| CS[C@H]1C[C@H](N)[C@@H](O[C@H](C)P(C)C)S1 | 1.1 |
| CS[C@H]1C[C@H](N)[C@H](O[C@H](C)P(C)C)S1 | 0.1 |
| CS[C@H]1C[C@H](N)[C@@H](O[C@@H](C)P(C)C)S1 | 0.0 |

C12H10FNO2 (±0.3 kcal/mol)

| isomer | relative enthalpy (kcal/mol) |
| --- | --- |
| N#CCCC(=O)/C=C(/O)c1ccc(F)cc1 | 12.6 |
| N#CCCC(=O)/C=C(\O)c1ccc(F)cc1 | 0.0 |

C8H11N3O2 (±0.6 kcal/mol)

| isomer | relative enthalpy (kcal/mol) |
| --- | --- |
| CC(C)c1cccnc1N[N+](=O)[O-] | 89.3 |
| CC(C)(C)c1ccnc([N+](=O)[O-])n1 | 82.3 |
| NCCNc1cccc([N+](=O)[O-])c1 | 82.1 |
| NCc1cccc(NC[N+](=O)[O-])c1 | 82.1 |
| CC(=O)NN1CC[C@H](C#N)CC1=O | 23.4 |
| COCc1nccc(NC(C)=O)n1 | 18.6 |
| CC(=O)N[C@H]1CCN(C#N)C(=O)C1 | 12.7 |
| NCN(C(=O)O)c1ccc(N)cc1 | 0.0 |

C18H27NO3S (±1 kcal/mol)

| isomer | relative enthalpy (kcal/mol) |
| --- | --- |
| O=C([C@H]1CCC[C@H]2CCC[C@H]3CCCC[C@]32S1)[C@@H]1C[C@@H]1[N+](=O)[O-] | 80.9 |
| C#C[C@]1(C)CC[C@@]2(O[C@H](C)C(=O)[C@@]3(SC)C[C@H](N)C3)CCO[C@H]21 | 79.6 |
| CC(C)c1cccc2c1[C@H](C(C)(C)C)CC[C@H]2S(=O)(=O)NC=O | 0.0 |

C15H22N2O (±0.3 kcal/mol)

| isomer | relative enthalpy (kcal/mol) |
| --- | --- |
| O/N=C\c1cccc(C[C@H]2CCCCNCC2)c1 | 2.2 |
| O/N=C/c1cccc(C[C@H]2CCCCNCC2)c1 | 0.0 |

C12H14O (±0.2 kcal/mol)

| isomer | relative enthalpy (kcal/mol) |
| --- | --- |
| CC(C)/C=C\c1cccc(C=O)c1 | 1.8 |
| CC(C)/C=C/c1cccc(C=O)c1 | 0.0 |

C8H11N5 (±0.6 kcal/mol)

| isomer | relative enthalpy (kcal/mol) |
| --- | --- |
| C#C[C@H]1NCCc2nc(NN)[nH]c21 | 36.1 |
| NCc1n[nH]c2c(NN)cccc12 | 0.0 |

C5H7NOS (±0.18 kcal/mol)

| isomer | relative enthalpy (kcal/mol) |
| --- | --- |
| C=C/C=N\C(=O)CS | 1.4 |
| C=C/C=N/C(=O)CS | 0.0 |